Calculated forces (±0.00018 hartree/bohr), one bond to hydrogen stretched or pressed. Atoms in the order of the SMILES, hydrogens last

molecule,bond,relaxed length (bohr),length (bohr),"force on H, away from its neighbour (hartree/bohr)",energy above the relaxed shape (hartree)
C=CC(C=C)C=O,C4–H12,2.050,1.805,0.1266,0.0136